Reaction thermochemistry (computed, gas phase, 298.15 K, ±0.6 kcal/mol)

reaction	ΔH (kcal/mol)	ΔG (kcal/mol)
O=C(NCCO)OCF + C ⇌ CCNC(=O)OCF + CO	6.2	3.5
O=C(NCCO)OCF ⇌ O=CCNC(=O)OCF + [H][H]	19.3	10.2
O=C(NCCO)OCS ⇌ O=CCNC(=O)OCS + [H][H]	18.0	9.4
O=C(NCCO)OCS + O ⇌ O=C(O)NCCO + OCS	2.8	1.5
O=C(NCCl)OCO ⇌ O=COC(=O)NCCl + [H][H]	16.0	6.8
O=C(NCCl)OCO + O ⇌ O=C(NCO)OCO + Cl	1.1	1.8
O=C(NCCl)OCS + O ⇌ NCCl + O=C(O)OCS	5.0	3.8
O=C(NCCl)OCS + O ⇌ O=C(O)NCCl + OCS	3.1	1.3